Calculated electron affinities of radicals (isolated molecules, 298.15 K, ±0.5 kcal/mol)

{"radical": "CSCNCC[O]", "anion": "CSCNCC[O-]", "electron_affinity_kcal_per_mol": 54.3}
{"radical": "O=C[CH]CCC[N+](=O)[O-]", "anion": "O=C[CH-]CCC[N+](=O)[O-]", "electron_affinity_kcal_per_mol": 53.8}